Bonds broken and formed (computed, isolated molecules, 298.15 K, bond dissociation enthalpies in kcal/mol, ±0.5 kcal/mol)

CCCC(C)CCC + ClCl → CCCl + CCCC(C)CCl
Broken: C-C in CCCC(C)CCC 87.9, Cl-Cl in ClCl 57.8
Formed: C-Cl in CCCl 84.7, C-Cl in CCCC(C)CCl 85.7
ΔH = 145.7 - 170.4 = -24.7 kcal/mol